## Conformers, calculated (isolated molecules, atoms numbered as in the SMILES, hydrogens last, machine-learned potential, ±0.4 kJ/mol)

### O=C(/C=C\[C@@H]1CO1)OC[SiH3]

conformer	shape	relative energy (kJ/mol)
1	O1-C2-C3-C4 8°; C3-C4-C5-C6 -143°; O1-C2-O8-C9 -2°; C2-O8-C9-Si10 51°	0.0
2	O1-C2-C3-C4 7°; C3-C4-C5-C6 -141°; O1-C2-O8-C9 0°; C2-O8-C9-Si10 -179°	1.9
3	O1-C2-C3-C4 7°; C3-C4-C5-C6 -142°; O1-C2-O8-C9 -1°; C2-O8-C9-Si10 -87°	3.0
4	O1-C2-C3-C4 6°; C3-C4-C5-C6 -141°; O1-C2-O8-C9 0°; C2-O8-C9-Si10 85°	3.1

### O=C(/C=C/CCO)OCOC(F)(F)F

conformer	shape	relative energy (kJ/mol)
1	O1-C2-C3-C4 1°; C3-C4-C5-C6 116°; C4-C5-C6-O7 63°; C5-C6-O7-H21 -80°; O1-C2-O8-C9 3°	0.0
2	O1-C2-C3-C4 180°; C3-C4-C5-C6 -108°; C4-C5-C6-O7 66°; C5-C6-O7-H21 -59°; O1-C2-O8-C9 2°	2.4
3	O1-C2-C3-C4 -176°; C3-C4-C5-C6 107°; C4-C5-C6-O7 -66°; C5-C6-O7-H21 58°; O1-C2-O8-C9 1°	2.5
4	O1-C2-C3-C4 -1°; C3-C4-C5-C6 -124°; C4-C5-C6-O7 -63°; C5-C6-O7-H21 175°; O1-C2-O8-C9 2°	3.6
5	O1-C2-C3-C4 -2°; C3-C4-C5-C6 120°; C4-C5-C6-O7 -64°; C5-C6-O7-H21 178°; O1-C2-O8-C9 1°	4.6